Computed deprotonation enthalpy by substituent (gas phase, 298.15 K, machine-learned potential, ±0.019 eV)

substituent: molecule, product, deprotonation enthalpy (eV)
carboxy: NC(CC(=O)O)C(=O)O, NC([CH-]C(=O)O)C(=O)O, 15.003
carboxymethyl: NC(CC(=O)O)CC(=O)O, NC([CH-]C(=O)O)CC(=O)O, 15.108
trifluoromethyl: NC(CC(=O)O)C(F)(F)F, NC([CH-]C(=O)O)C(F)(F)F, 15.468
mercapto: NC(S)CC(=O)O, NC(S)[CH-]C(=O)O, 15.489
hydroxy: NC(O)CC(=O)O, NC(O)[CH-]C(=O)O, 15.543
fluoromethyl: NC(CF)CC(=O)O, NC([CH-]C(=O)O)CF, 15.582
2-oxopropyl: CC(=O)CC(N)CC(=O)O, CC(=O)CC(N)[CH-]C(=O)O, 15.621
aminomethyl: NCC(N)CC(=O)O, NCC(N)[CH-]C(=O)O, 15.777
propargyl: C#CCC(N)CC(=O)O, C#CCC(N)[CH-]C(=O)O, 15.785
methoxymethyl: COCC(N)CC(=O)O, COCC(N)[CH-]C(=O)O, 15.835
H: NCCC(=O)O, NC[CH-]C(=O)O, 15.858